# Computed vibrations of OCC[C@H]1C[C@H]2CN[C@H]3CCCC[C@@]123, C12H21NO (isolated molecules, harmonic)

Harmonic vibrations (cm^-1): 58, 88, 112, 140, 185, 208, 235, 252, 268, 302, 340, 370, 383, 418, 454, 468, 495, 563, 566, 586, 647, 664, 762, 816, 832, 859, 867, 872, 903, 927, 943, 955, 967, 970, 1000, 1035, 1048, 1060, 1070, 1089, 1102, 1119, 1127, 1135, 1146, 1163, 1166, 1188, 1201, 1224, 1237, 1249, 1260, 1270, 1276, 1296, 1310, 1322, 1331, 1341, 1356, 1366, 1377, 1385, 1390, 1406, 1416, 1432, 1451, 1455, 1475, 1482, 1491, 1497, 1504, 1506, 1526, 1535, 2980, 3000, 3004, 3013, 3023, 3033, 3038, 3045, 3050, 3053, 3061, 3065, 3072, 3075, 3086, 3088, 3090, 3099, 3133, 3563, 3860
Zero-point energy: 8.723 eV
Entropy at 298.15 K (vibrations below 60 cm^-1 counted as 60): 461.5 J/(mol K)
Rotational constants (GHz): 0.941, 0.594, 0.474